Computed bond dissociation enthalpies (isolated molecules, 298.15 K, some bonds left out, from a machine-learned potential, ±0.6 kcal/mol):

**C#Cc1cc(-c2ccc(F)cc2)n[nH]1**

bond: radicals formed, bond dissociation enthalpy (kcal/mol)
- C-C: [C]#C + Fc1ccc(-c2c[c][nH]n2)cc1, 146.4
- C-C: C#Cc1c[c]n[nH]1 + Fc1cc[c]cc1, 125.2
- C-F: C#Cc1cc(-c2cc[c]cc2)n[nH]1 + [F], 126.7
- C-H: [C]#Cc1cc(-c2ccc(F)cc2)n[nH]1 + [H], 128.5
- C-H: C#Cc1[c]c(-c2ccc(F)cc2)n[nH]1 + [H], 120.8
- C-H: C#Cc1cc(-c2[c]cc(F)cc2)n[nH]1 + [H], 114.3
- C-H: C#Cc1cc(-c2c[c]c(F)cc2)n[nH]1 + [H], 115.0
- N-H: C#CC1=CC(c2ccc(F)cc2)=N[N]1 + [H], 99.1

**C#Cc1cc(-c2ccc(OC)cc2)[nH]n1**

- C-C: [C]#C + COc1ccc(-c2c[c]n[nH]2)cc1, 143.5
- C-C: C#Cc1c[c][nH]n1 + COc1cc[c]cc1, 127.1
- C-O: C#Cc1cc(-c2cc[c]cc2)[nH]n1 + C[O], 102.4
- C-O: C#Cc1cc(-c2ccc([O])cc2)[nH]n1 + [CH3], 63.2
- C-H: [C]#Cc1cc(-c2ccc(OC)cc2)[nH]n1 + [H], 130.4
- C-H: C#Cc1[c]c(-c2ccc(OC)cc2)[nH]n1 + [H], 121.2
- C-H: C#Cc1cc(-c2[c]cc(OC)cc2)[nH]n1 + [H], 111.8
- C-H: C#Cc1cc(-c2c[c]c(OC)cc2)[nH]n1 + [H], 112.7
- C-H: C#Cc1cc(-c2ccc(O[CH2])cc2)[nH]n1 + [H], 97.9
- N-H: C#CC1=N[N]C(c2ccc(OC)cc2)=C1 + [H], 96.1

**C#Cc1cc(-c2ccccc2)[nH]n1**

- C-C: [C]#C + [c]1cc(-c2ccccc2)[nH]n1, 143.5
- C-C: C#Cc1c[c][nH]n1 + [c]1ccccc1, 125.8
- C-H: [C]#Cc1cc(-c2ccccc2)[nH]n1 + [H], 130.7
- C-H: C#Cc1[c]c(-c2ccccc2)[nH]n1 + [H], 121.2
- C-H: C#Cc1cc(-c2[c]cccc2)[nH]n1 + [H], 111.9
- C-H: C#Cc1cc(-c2c[c]ccc2)[nH]n1 + [H], 112.9
- C-H: C#Cc1cc(-c2cc[c]cc2)[nH]n1 + [H], 113.1
- N-H: C#CC1=N[N]C(c2ccccc2)=C1 + [H], 97.8

**C#Cc1cc(-c2ccccc2)n[nH]1**

- C-C: [C]#C + [c]1cc(-c2ccccc2)n[nH]1, 146.3
- C-C: C#Cc1c[c]n[nH]1 + [c]1ccccc1, 124.3
- C-H: C#Cc1[c]c(-c2ccccc2)n[nH]1 + [H], 120.7
- C-H: C#Cc1cc(-c2[c]cccc2)n[nH]1 + [H], 112.3
- C-H: C#Cc1cc(-c2c[c]ccc2)n[nH]1 + [H], 112.5
- C-H: C#Cc1cc(-c2cc[c]cc2)n[nH]1 + [H], 112.9
- N-H: C#CC1=CC(c2ccccc2)=N[N]1 + [H], 99.1

**C#Cc1cc(Br)[nH]n1**

- C-C: [C]#C + Brc1c[c]n[nH]1, 143.0
- C-Br: C#Cc1c[c][nH]n1 + [Br], 85.7
- C-H: [C]#Cc1cc(Br)[nH]n1 + [H], 131.5
- C-H: C#Cc1[c]c(Br)[nH]n1 + [H], 122.4
- N-H: C#CC1=N[N]C(Br)=C1 + [H], 101.1

**C#Cc1cc(C#N)[nH]n1**

- C-C: [C]#C + N#Cc1c[c]n[nH]1, 143.5
- C-C: C#Cc1c[c][nH]n1 + [C]#N, 137.4
- C-H: [C]#Cc1cc(C#N)[nH]n1 + [H], 132.5
- C-H: C#Cc1[c]c(C#N)[nH]n1 + [H], 122.6
- N-H: C#CC1=N[N]C(C#N)=C1 + [H], 103.9